# Conformers of CC(C)CN (calculated, gas phase, atoms numbered as in the SMILES, hydrogens last, ±0.004 eV)

conformer: shape | relative energy (eV)
- 1: C1-C2-C4-N5 -61°; C2-C4-N5-H15 62° | 0.000
- 2: C1-C2-C4-N5 -175°; C2-C4-N5-H15 -72° | 0.000
- 3: C1-C2-C4-N5 62°; C2-C4-N5-H15 59° | 0.019
- 4: C1-C2-C4-N5 61°; C2-C4-N5-H15 -75° | 0.021